# Calculated conformers (gas phase, atoms numbered as in the SMILES, hydrogens last, ±0.004 eV)

## OB(O)[C@H]1CCC[C@@]23CCC[C@]2(S)OCO[C@H]13

conformer: shape | relative energy (eV)
1: H18-O1-B2-O3 -1°; O1-B2-O3-H19 179°; O1-B2-C4-C5 29°; C11-C12-S13-H33 -64°; B2 on C4 equatorial; C9 on C8 axial; C12 on C8 equatorial; O16 on C17 equatorial; C7 on C8 equatorial; C9 on C8 axial; C11 on C12 equatorial; S13 on C12 axial; C4 on C17 equatorial; hydrogen bond O3-H···O16 1.89 Å | 0.000
2: H18-O1-B2-O3 179°; O1-B2-O3-H19 -1°; O1-B2-C4-C5 -153°; C11-C12-S13-H33 57°; B2 on C4 equatorial; C9 on C8 axial; C12 on C8 equatorial; O16 on C17 equatorial; C7 on C8 equatorial; C9 on C8 axial; C11 on C12 equatorial; S13 on C12 axial; C4 on C17 equatorial; hydrogen bond O1-H···O16 1.89 Å | 0.078
3: H18-O1-B2-O3 178°; O1-B2-O3-H19 -179°; O1-B2-C4-C5 24°; C11-C12-S13-H33 55°; B2 on C4 equatorial; C9 on C8 axial; C12 on C8 equatorial; O16 on C17 equatorial; C7 on C8 equatorial; C9 on C8 axial; C11 on C12 equatorial; S13 on C12 axial; C4 on C17 equatorial; hydrogen bond O3-H···O16 1.89 Å | 0.209
4: H18-O1-B2-O3 -2°; O1-B2-O3-H19 3°; O1-B2-C4-C5 112°; C11-C12-S13-H33 -63°; B2 on C4 equatorial; C9 on C8 axial; C12 on C8 equatorial; O16 on C17 equatorial; C7 on C8 equatorial; C9 on C8 axial; C11 on C12 equatorial; S13 on C12 axial; C4 on C17 equatorial | 0.258

## OB(O)[C@H]1CCC[C@@]23CCC[C@]2(S)OCO[C@@H]13

1: H18-O1-B2-O3 -179°; O1-B2-O3-H19 1°; O1-B2-C4-C5 -91°; C11-C12-S13-H33 169°; hydrogen bond O1-H···O16 1.91 Å | 0.000
2: H18-O1-B2-O3 -2°; O1-B2-O3-H19 1°; O1-B2-C4-C5 -178°; C11-C12-S13-H33 -53° | 0.135
3: H18-O1-B2-O3 179°; O1-B2-O3-H19 178°; O1-B2-C4-C5 176°; C11-C12-S13-H33 175° | 0.175
4: H18-O1-B2-O3 -2°; O1-B2-O3-H19 1°; O1-B2-C4-C5 -172°; C11-C12-S13-H33 170° | 0.222
5: H18-O1-B2-O3 -2°; O1-B2-O3-H19 2°; O1-B2-C4-C5 -176°; C11-C12-S13-H33 71° | 0.248

## CC[C@H]1C[C@H](C(=O)Nc2cccc(Sc3nnon3)c2)CCO1

1: C1-C2-C3-C4 -179°; C4-C5-C6-O7 -78°; C5-C6-N8-C9 -175°; C6-N8-C9-C10 -4°; C12-C13-S14-C15 -96°; C2 on C3 axial; C6 on C5 equatorial | 0.000
2: C1-C2-C3-C4 173°; C4-C5-C6-O7 99°; C5-C6-N8-C9 177°; C6-N8-C9-C10 9°; C12-C13-S14-C15 97°; hydrogen bond N8-H···O23 1.93 Å | 0.019
3: C1-C2-C3-C4 -179°; C4-C5-C6-O7 178°; C5-C6-N8-C9 -178°; C6-N8-C9-C10 176°; C12-C13-S14-C15 70°; C2 on C3 axial; C6 on C5 equatorial | 0.058
4: C1-C2-C3-C4 65°; C4-C5-C6-O7 -86°; C5-C6-N8-C9 -174°; C6-N8-C9-C10 -6°; C12-C13-S14-C15 108°; C2 on C3 axial; C6 on C5 equatorial | 0.058
5: C1-C2-C3-C4 67°; C4-C5-C6-O7 -86°; C5-C6-N8-C9 -174°; C6-N8-C9-C10 -180°; C12-C13-S14-C15 -66°; C2 on C3 axial; C6 on C5 equatorial | 0.062

## CC[C@H]1C[C@@H](C(=O)Nc2cccc(Sc3nnon3)c2)CCO1

1: C1-C2-C3-C4 65°; C4-C5-C6-O7 56°; C5-C6-N8-C9 -179°; C6-N8-C9-C10 -176°; C12-C13-S14-C15 -88°; C2 on C3 equatorial; C6 on C5 equatorial | 0.000
2: C1-C2-C3-C4 65°; C4-C5-C6-O7 42°; C5-C6-N8-C9 -176°; C6-N8-C9-C10 178°; C12-C13-S14-C15 -100°; C2 on C3 equatorial; C6 on C5 equatorial | 0.003
3: C1-C2-C3-C4 177°; C4-C5-C6-O7 -125°; C5-C6-N8-C9 -180°; C6-N8-C9-C10 -179°; C12-C13-S14-C15 -100°; C2 on C3 equatorial; C6 on C5 equatorial | 0.013
4: C1-C2-C3-C4 65°; C4-C5-C6-O7 87°; C5-C6-N8-C9 174°; C6-N8-C9-C10 -170°; C12-C13-S14-C15 -51°; C2 on C3 equatorial; C6 on C5 equatorial | 0.032
5: C1-C2-C3-C4 64°; C4-C5-C6-O7 40°; C5-C6-N8-C9 -176°; C6-N8-C9-C10 176°; C12-C13-S14-C15 -85°; C2 on C3 equatorial; C6 on C5 equatorial | 0.033

## C=C(C)[C@H]1O[C@H]1C#CC

1: C1-C2-C4-O5 6° | 0.000
2: C1-C2-C4-O5 163° | 0.015

19
C=C(C)[C@H]1O[C@H]1C#CC conformer 1, 0.000 eV
C 0.82 1.55 1.13
C 0.57 1.48 -0.17
C -0.50 2.29 -0.86
C 1.33 0.57 -1.06
O 2.26 -0.32 -0.47
C 1.09 -0.89 -1.09
C 0.12 -1.51 -0.22
C -0.70 -2.05 0.48
C -1.68 -2.71 1.34
H 0.26 2.21 1.77
H 1.60 0.94 1.58
H -1.25 1.63 -1.30
H -0.08 2.88 -1.67
H -0.99 2.96 -0.16
H 1.67 1.01 -1.99
H 1.29 -1.41 -2.01
H -1.18 -3.37 2.05
H -2.25 -1.97 1.90
H -2.37 -3.30 0.75

19
C=C(C)[C@H]1O[C@H]1C#CC conformer 2, 0.015 eV
C -2.03 -0.06 1.94
C -0.84 0.31 1.46
C 0.42 -0.44 1.75
C -0.75 1.54 0.63
O 0.54 2.13 0.45
C -0.13 1.60 -0.71
C 0.44 0.45 -1.37
C 0.90 -0.48 -1.98
C 1.47 -1.62 -2.70
H -2.14 -0.95 2.54
H -2.92 0.52 1.74
H 1.13 0.21 2.28
H 0.92 -0.76 0.83
H 0.21 -1.31 2.36
H -1.54 2.26 0.81
H -0.50 2.36 -1.38
H 2.45 -1.37 -3.10
H 1.57 -2.48 -2.03
H 0.82 -1.91 -3.52

## C=C(C)[C@H]1O[C@@H]1C#CC

1: C1-C2-C4-O5 3° | 0.000
2: C1-C2-C4-O5 -113° | 0.065

19
C=C(C)[C@H]1O[C@@H]1C#CC conformer 1, 0.000 eV
C 2.93 -0.61 0.86
C 1.95 -0.80 -0.02
C 2.18 -1.14 -1.46
C 0.53 -0.68 0.38
O 0.24 -0.29 1.71
C -0.09 0.63 0.66
C -1.48 0.88 0.41
C -2.65 1.10 0.20
C -4.07 1.35 -0.03
H 3.97 -0.68 0.56
H 2.71 -0.38 1.89
H 1.72 -0.39 -2.11
H 1.72 -2.10 -1.71
H 3.24 -1.20 -1.69
H -0.14 -1.45 -0.01
H 0.57 1.49 0.62
H -4.20 2.13 -0.78
H -4.57 0.45 -0.38
H -4.55 1.68 0.88

19
C=C(C)[C@H]1O[C@@H]1C#CC conformer 2, 0.065 eV
C 0.55 1.68 -2.06
C 0.80 1.74 -0.75
C 1.48 2.91 -0.09
C 0.45 0.62 0.16
O -0.59 0.90 1.12
C -0.85 -0.06 0.08
C -0.99 -1.44 0.50
C -1.12 -2.59 0.82
C -1.29 -3.98 1.23
H 0.82 2.49 -2.72
H 0.07 0.82 -2.49
H 0.84 3.31 0.70
H 2.41 2.60 0.37
H 1.69 3.70 -0.81
H 1.28 0.07 0.59
H -1.55 0.28 -0.66
H -0.33 -4.50 1.24
H -1.95 -4.51 0.54
H -1.72 -4.04 2.23